# Molecules in contact (calculated, gas phase, best geometry found, against the relaxed molecules far apart, machine-learned potential, ±0.004 eV)

pair	binding energy (eV)
BrC[C@@H]1CO1 with CC(=O)O	0.434